Isomers of C9H11F3N8O2S, calculated (gas phase, 298.15 K, ±4 kJ/mol):

isomer: ΔH relative to the lowest isomer listed (kJ/mol)
NS(=O)(=O)c1ncc(CC(F)(F)F)nc1NNCc1c[nH]nn1: 54
N[C@@H](OC(F)(F)F)c1nnc(Cc2nnsn2)c(NCCO)n1: 0